# Calculated geometry and vibrations (gas phase, Å, at the energy minimum)

## Cc1cccc2c1CC[C@H]2[C@H](O)CN(c1ncns1)[C@H](C)C(F)F, C17H21F2N3OS

45
C17H21F2N3OS
C -3.799 -0.711 3.479
C -2.726 -1.532 2.825
C -2.365 -2.788 3.314
C -1.370 -3.546 2.702
C -0.706 -3.065 1.576
C -1.052 -1.811 1.086
C -2.046 -1.057 1.705
C -2.249 0.241 0.973
C -0.965 0.371 0.138
C -0.490 -1.073 -0.116
C 1.018 -1.282 -0.251
O 1.731 -0.729 0.845
C 1.659 -0.740 -1.519
N 1.593 0.702 -1.692
C 0.788 1.225 -2.641
N 0.776 2.492 -3.005
C -0.170 2.651 -3.973
N -0.889 1.642 -4.391
S -0.393 0.307 -3.535
C 2.637 1.514 -1.059
C 2.099 2.652 -0.208
C 3.634 2.005 -2.096
F 4.093 0.944 -2.818
F 4.704 2.536 -1.447
H -4.261 -1.254 4.301
H -4.578 -0.445 2.765
H -3.391 0.220 3.873
H -2.870 -3.180 4.188
H -1.114 -4.517 3.104
H 0.057 -3.667 1.101
H -3.131 0.174 0.330
H -2.401 1.090 1.640
H -1.117 0.937 -0.778
H -0.206 0.881 0.730
H -0.960 -1.470 -1.025
H 1.193 -2.365 -0.292
H 1.338 -1.074 1.652
H 2.710 -1.031 -1.518
H 1.198 -1.225 -2.381
H -0.326 3.629 -4.404
H 3.186 0.828 -0.416
H 1.509 2.242 0.608
H 1.483 3.324 -0.798
H 2.931 3.209 0.216
H 3.239 2.745 -2.786

Harmonic vibrations (cm^-1): 27, 32, 38, 49, 64, 76, 78, 99, 106, 115, 136, 154, 175, 194, 210, 221, 234, 239, 267, 279, 286, 305, 352, 372, 385, 422, 465, 491, 500, 501, 507, 527, 542, 557, 570, 573, 614, 635, 665, 671, 696, 726, 761, 785, 791, 832, 850, 867, 892, 898, 915, 922, 932, 947, 965, 985, 988, 1008, 1024, 1036, 1058, 1090, 1098, 1098, 1118, 1122, 1139, 1149, 1173, 1180, 1181, 1198, 1201, 1223, 1237, 1264, 1270, 1274, 1284, 1300, 1302, 1308, 1319, 1324, 1343, 1352, 1366, 1384, 1396, 1403, 1412, 1415, 1418, 1441, 1444, 1472, 1485, 1486, 1492, 1498, 1506, 1510, 1514, 1515, 1518, 1590, 1642, 1646, 2982, 3001, 3023, 3035, 3048, 3065, 3074, 3088, 3096, 3097, 3105, 3128, 3134, 3146, 3149, 3162, 3170, 3176, 3198, 3219, 3798
Zero-point energy: 229.6 kcal/mol
Entropy at 298.15 K (vibrations below 60 cm^-1 counted as 60): 664.6 J/(mol K)
Rotational constants (GHz): 0.386, 0.129, 0.114

## Cc1cccc2c1CC[C@H]2[C@@H](O)CN(c1ncns1)[C@H](C)C(F)F, C17H21F2N3OS

45
C17H21F2N3OS
C 1.895 1.074 4.823
C 1.587 1.461 3.405
C 1.131 2.739 3.080
C 0.844 3.094 1.764
C 1.016 2.181 0.727
C 1.469 0.905 1.043
C 1.741 0.549 2.362
C 2.222 -0.878 2.431
C 1.763 -1.458 1.083
C 1.773 -0.255 0.122
C 0.881 -0.374 -1.103
O 1.289 -1.549 -1.794
C -0.603 -0.445 -0.762
N -1.433 -0.493 -1.969
C -1.689 0.679 -2.597
N -1.102 1.815 -2.282
C -1.578 2.784 -3.115
N -2.470 2.511 -4.031
S -2.808 0.889 -3.911
C -2.293 -1.640 -2.223
C -3.293 -1.899 -1.105
C -1.445 -2.864 -2.523
F -0.712 -2.640 -3.648
F -2.263 -3.914 -2.786
H 1.770 1.922 5.493
H 1.238 0.273 5.164
H 2.920 0.713 4.918
H 0.992 3.466 3.870
H 0.481 4.090 1.548
H 0.775 2.453 -0.292
H 3.314 -0.903 2.512
H 1.825 -1.426 3.285
H 0.744 -1.833 1.195
H 2.381 -2.278 0.727
H 2.792 -0.134 -0.262
H 1.036 0.504 -1.734
H 0.940 -1.514 -2.688
H -0.892 0.416 -0.159
H -0.797 -1.351 -0.191
H -1.212 3.795 -3.016
H -2.836 -1.445 -3.149
H -3.965 -2.707 -1.381
H -2.794 -2.173 -0.176
H -3.878 -0.998 -0.927
H -0.757 -3.144 -1.726

Harmonic vibrations (cm^-1): 21, 26, 40, 43, 61, 84, 87, 97, 105, 122, 135, 151, 174, 194, 207, 213, 222, 250, 261, 269, 306, 320, 343, 375, 403, 430, 439, 488, 492, 499, 507, 517, 531, 555, 563, 575, 620, 633, 658, 668, 716, 729, 738, 764, 788, 824, 848, 874, 885, 900, 918, 921, 932, 963, 974, 987, 998, 1005, 1033, 1036, 1057, 1084, 1098, 1101, 1113, 1128, 1141, 1147, 1165, 1174, 1182, 1199, 1211, 1219, 1251, 1259, 1269, 1286, 1292, 1306, 1311, 1314, 1323, 1330, 1338, 1348, 1350, 1379, 1381, 1400, 1413, 1417, 1420, 1442, 1458, 1472, 1474, 1486, 1494, 1502, 1502, 1510, 1512, 1514, 1514, 1570, 1644, 1646, 3008, 3020, 3033, 3049, 3053, 3053, 3069, 3069, 3085, 3094, 3117, 3124, 3125, 3129, 3137, 3148, 3169, 3179, 3196, 3219, 3828
Zero-point energy: 229.5 kcal/mol
Entropy at 298.15 K (vibrations below 60 cm^-1 counted as 60): 664.2 J/(mol K)
Rotational constants (GHz): 0.336, 0.139, 0.111

## Cc1cccc2c1CC[C@H]2[C@@H](O)CN(c1ncns1)[C@@H](C)C(F)F, C17H21F2N3OS

45
C17H21F2N3OS
C -2.531 -4.827 -0.039
C -2.424 -3.396 -0.479
C -2.709 -3.011 -1.789
C -2.630 -1.678 -2.187
C -2.257 -0.690 -1.280
C -1.948 -1.066 0.022
C -2.038 -2.399 0.416
C -1.723 -2.537 1.883
C -1.002 -1.219 2.211
C -1.541 -0.197 1.189
C -0.586 0.939 0.846
O -0.309 1.622 2.059
C 0.710 0.467 0.190
N 1.565 1.578 -0.206
C 1.506 2.049 -1.468
N 2.261 3.021 -1.941
C 1.924 3.225 -3.246
N 0.988 2.516 -3.821
S 0.416 1.448 -2.683
C 2.615 2.016 0.711
C 4.002 1.556 0.284
C 2.589 3.520 0.941
F 3.368 3.790 2.019
F 1.321 3.922 1.262
H -3.219 -4.927 0.802
H -2.890 -5.460 -0.848
H -1.564 -5.211 0.289
H -3.005 -3.764 -2.508
H -2.866 -1.410 -3.208
H -2.211 0.344 -1.593
H -2.652 -2.627 2.453
H -1.121 -3.416 2.114
H -1.148 -0.889 3.236
H 0.069 -1.362 2.065
H -2.433 0.280 1.607
H -1.087 1.616 0.144
H 0.051 2.487 1.848
H 1.271 -0.154 0.887
H 0.488 -0.146 -0.687
H 2.440 3.985 -3.813
H 2.360 1.579 1.677
H 4.265 1.987 -0.680
H 4.742 1.857 1.023
H 4.018 0.471 0.200
H 2.924 4.113 0.098

Harmonic vibrations (cm^-1): 14, 28, 44, 49, 61, 68, 86, 105, 106, 130, 139, 142, 176, 208, 213, 221, 227, 247, 256, 265, 287, 318, 327, 380, 418, 445, 477, 493, 500, 502, 505, 522, 544, 556, 564, 574, 619, 621, 647, 663, 715, 726, 760, 761, 787, 824, 848, 870, 881, 903, 917, 918, 932, 951, 967, 986, 999, 1006, 1035, 1056, 1073, 1081, 1096, 1109, 1117, 1122, 1129, 1149, 1166, 1173, 1180, 1200, 1203, 1219, 1251, 1260, 1266, 1272, 1284, 1306, 1308, 1312, 1322, 1332, 1337, 1350, 1366, 1374, 1380, 1404, 1413, 1417, 1418, 1437, 1446, 1473, 1484, 1487, 1494, 1500, 1504, 1510, 1514, 1516, 1517, 1588, 1643, 1646, 3000, 3020, 3023, 3033, 3042, 3054, 3063, 3085, 3086, 3095, 3109, 3127, 3129, 3135, 3148, 3170, 3172, 3178, 3198, 3220, 3815
Zero-point energy: 229.6 kcal/mol
Entropy at 298.15 K (vibrations below 60 cm^-1 counted as 60): 663.4 J/(mol K)
Rotational constants (GHz): 0.363, 0.140, 0.113

## CC[C@@H]1CC[C@H](Cl)CC1, C8H15Cl

24
C8H15Cl
C -0.802 -0.391 2.882
C -1.151 0.371 1.610
C -0.488 -0.174 0.349
C 1.035 -0.071 0.404
C 1.687 -0.581 -0.876
C 1.144 0.103 -2.119
Cl 1.688 1.825 -2.155
C -0.373 0.043 -2.172
C -1.014 0.553 -0.887
H -1.372 -0.014 3.730
H 0.254 -0.300 3.132
H -1.030 -1.452 2.772
H -2.234 0.354 1.467
H -0.872 1.423 1.723
H -0.753 -1.236 0.257
H 1.313 0.976 0.560
H 1.427 -0.635 1.250
H 2.770 -0.464 -0.834
H 1.479 -1.651 -0.987
H 1.578 -0.332 -3.016
H -0.645 -1.007 -2.321
H -0.735 0.599 -3.036
H -2.098 0.440 -0.950
H -0.811 1.622 -0.782

Harmonic vibrations (cm^-1): 66, 98, 175, 193, 228, 258, 342, 348, 378, 435, 466, 481, 588, 724, 765, 790, 831, 881, 918, 935, 943, 1002, 1028, 1055, 1061, 1103, 1109, 1134, 1156, 1182, 1224, 1240, 1279, 1298, 1316, 1323, 1346, 1362, 1378, 1386, 1395, 1400, 1412, 1418, 1476, 1487, 1488, 1494, 1503, 1509, 1516, 2977, 3018, 3019, 3023, 3032, 3034, 3036, 3058, 3078, 3089, 3092, 3094, 3105, 3109, 3119
Zero-point energy: 137.0 kcal/mol
Entropy at 298.15 K (vibrations below 60 cm^-1 counted as 60): 398.4 J/(mol K)
Rotational constants (GHz): 2.587, 0.765, 0.728